Computed tautomers (gas phase, 298.15 K, ±0.4 kcal/mol)

tautomer A: tautomer B; ΔH (A to B) (kcal/mol); ΔG (A to B) (kcal/mol)
- C#CCC(N)C=[N+]([O-])O: C#CCC(N)C[N+](=O)[O-]; -11.9; -11.6
- C=CCC(N)C=C(C)O: C=CCC(N)CC(C)=O; -6.4; -7.7
- C=CCC(N)CC(=C)O: C=CCC(N)CC(C)=O; -8.9; -10.5
- C=CCC(N)C=[N+]([O-])O: C=CCC(N)C[N+](=O)[O-]; -12.4; -12.2
- CC(O)=CC(N)CBr: CC(=O)CC(N)CBr; -5.6; -6.5
- C=C(O)CC(N)CBr: CC(=O)CC(N)CBr; -10.9; -11.8